Conformers of CC(=O)C[SiH2]OCc1ccc(N)cc1, calculated (gas phase, atoms numbered as in the SMILES, hydrogens last, from a machine-learned potential, ±0.4 kJ/mol):

conformer	shape	relative energy (kJ/mol)
1	C1-C2-C4-Si5 -82°; C2-C4-Si5-O6 -68°; C4-Si5-O6-C7 61°; Si5-O6-C7-C8 51°; O6-C7-C8-C9 -121°	0.0
2	C1-C2-C4-Si5 83°; C2-C4-Si5-O6 68°; C4-Si5-O6-C7 -61°; Si5-O6-C7-C8 -49°; O6-C7-C8-C9 -58°	0.5
3	C1-C2-C4-Si5 139°; C2-C4-Si5-O6 -61°; C4-Si5-O6-C7 67°; Si5-O6-C7-C8 -97°; O6-C7-C8-C9 149°	2.7
4	C1-C2-C4-Si5 -95°; C2-C4-Si5-O6 167°; C4-Si5-O6-C7 -83°; Si5-O6-C7-C8 53°; O6-C7-C8-C9 75°	3.5
5	C1-C2-C4-Si5 -83°; C2-C4-Si5-O6 -43°; C4-Si5-O6-C7 -56°; Si5-O6-C7-C8 162°; O6-C7-C8-C9 -87°	6.3